Calculated proton affinities (isolated molecules, 298.15 K, ±0.6 kcal/mol):

CC(=O)c1ccnc(Cc2ccccc2)c1:

ion formed: atom | proton affinity (kcal/mol)
- CC(=O)c1cc[nH+]c(Cc2ccccc2)c1: N | 228.5
- CC(=[OH+])c1ccnc(Cc2ccccc2)c1: O | 199.8

CC(=O)c1ccnc(N(C)C)c1:

- CC(=O)c1cc[nH+]c(N(C)C)c1: N | 230.1
- CC(=O)c1ccnc([NH+](C)C)c1: N | 221.6
- CC(=[OH+])c1ccnc(N(C)C)c1: O | 203.1

CC(=O)c1ccnc(N)c1:

- CC(=O)c1cc[nH+]c(N)c1: N | 223.7
- CC(=O)c1ccnc([NH3+])c1: N | 206.7
- CC(=[OH+])c1ccnc(N)c1: O | 199.4

CC(=O)c1ccnc(S(C)(=O)=O)c1:

- CC(=O)c1cc[nH+]c(S(C)(=O)=O)c1: N | 212.7
- CC(=O)c1ccnc(S(C)(=O)=[OH+])c1: O | 199.4
- CC(=[OH+])c1ccnc(S(C)(=O)=O)c1: O | 190.2

CC(=O)c1ccnc(S)c1:

- CC(=O)c1cc[nH+]c(S)c1: N | 217.7
- CC(=[OH+])c1ccnc(S)c1: O | 195.0
- CC(=O)c1ccnc([SH2+])c1: S | 185.8

CC(C)(C)c1cc(-c2ccccc2)ccn1:

- CC(C)(C)c1cc(-c2ccccc2)cc[nH+]1: N | 234.2